Molecules relaxed and distorted: computed positions (Å); atoms in the order of the SMILES, hydrogens last

NC(=O)CSSC[N+](=O)[O-]:

2.606 eV higher:
atom x y z
N1 1.600 -0.421 1.529
C2 2.089 0.327 0.670
O3 3.229 0.384 0.408
C4 1.173 1.106 -0.225
S5 0.744 0.332 -1.834
S6 -0.268 -1.337 -1.371
C7 -2.058 -0.863 -0.998
N8 -2.105 -0.072 0.127
O9 -1.562 -0.620 1.271
O10 -2.568 0.972 -0.068
H11 2.055 -1.122 1.933
H12 0.675 -0.580 1.539
H13 0.207 1.276 0.365
H14 1.591 2.031 -0.431
H15 -2.178 -0.207 -1.986
H16 -2.431 -1.866 -1.041

Relaxed:
atom x y z
N1 1.549 -0.444 1.543
C2 2.091 0.350 0.588
O3 3.281 0.416 0.359
C4 1.083 1.188 -0.177
S5 0.690 0.479 -1.807
S6 -0.157 -1.314 -1.365
C7 -1.873 -0.866 -1.120
N8 -2.082 -0.062 0.137
O9 -1.595 -0.486 1.175
O10 -2.726 0.963 0.029
H11 2.162 -1.091 2.007
H12 0.557 -0.598 1.587
H13 0.170 1.374 0.385
H14 1.554 2.138 -0.424
H15 -2.264 -0.262 -1.931
H16 -2.440 -1.787 -0.987

CC(=O)c1cc(C(F)F)on1:

3.157 eV higher:
atom x y z
C1 1.454 2.019 -1.508
C2 0.508 0.952 -1.708
O3 -0.121 0.604 -2.729
C4 0.183 0.327 -0.278
C5 -0.830 -0.666 -0.090
C6 -0.633 -1.017 1.075
C7 -1.337 -1.859 1.897
F8 -0.434 -2.765 2.440
F9 -2.375 -2.440 1.411
O10 0.285 -0.119 1.701
N11 0.929 0.678 0.565
H12 2.454 1.743 -1.211
H13 1.248 2.855 -0.943
H14 1.686 2.530 -2.554
H15 -1.313 -1.140 -0.949
H16 -1.716 -1.452 2.799

Relaxed:
atom x y z
C1 1.548 2.103 -1.631
C2 0.527 1.007 -1.670
O3 -0.035 0.647 -2.681
C4 0.190 0.328 -0.387
C5 -0.747 -0.723 -0.196
C6 -0.656 -0.965 1.129
C7 -1.332 -1.936 2.037
F8 -0.469 -2.917 2.394
F9 -2.357 -2.509 1.370
O10 0.240 -0.143 1.709
N11 0.777 0.676 0.734
H12 2.489 1.717 -1.240
H13 1.222 2.888 -0.951
H14 1.684 2.499 -2.632
H15 -1.367 -1.200 -0.930
H16 -1.712 -1.472 2.945

CP(C)C(=O)CC1CC1:

Relaxed:
atom x y z
C1 0.869 1.780 -1.050
P2 0.570 2.020 0.753
C3 2.283 1.969 1.386
C4 0.070 0.282 1.176
O5 0.711 -0.397 1.951
C6 -1.234 -0.224 0.583
C7 -1.142 -1.666 0.166
C8 -2.094 -2.190 -0.867
C9 -0.642 -1.989 -1.211
H10 1.502 0.916 -1.253
H11 -0.073 1.673 -1.584
H12 1.363 2.674 -1.429
H13 2.260 1.947 2.473
H14 2.816 1.089 1.031
H15 2.804 2.872 1.069
H16 -1.537 0.400 -0.261
H17 -1.995 -0.090 1.359
H18 -0.850 -2.344 0.954
H19 -2.455 -3.202 -0.762
H20 -2.807 -1.495 -1.286
H21 -0.394 -1.160 -1.859
H22 -0.024 -2.865 -1.338

3.180 eV higher:
atom x y z
C1 0.927 1.864 -1.119
P2 0.594 2.073 0.686
C3 2.244 2.009 1.352
C4 0.019 0.171 1.098
O5 0.776 -0.501 1.928
C6 -1.237 -0.265 0.623
C7 -0.974 -1.614 0.116
C8 -1.999 -2.201 -0.829
C9 -0.681 -1.911 -1.186
H10 1.573 1.041 -1.213
H11 -0.095 1.581 -1.563
H12 1.245 2.734 -1.427
H13 2.226 1.896 2.560
H14 2.750 0.985 1.096
H15 2.680 2.909 1.059
H16 -1.599 0.432 -0.190
H17 -1.978 -0.114 1.252
H18 -0.804 -2.422 0.879
H19 -2.564 -3.230 -0.837
H20 -2.680 -1.528 -1.246
H21 -0.443 -1.155 -1.849
H22 -0.025 -2.831 -1.377

COc1cc(CO)on1:

Relaxed:
atom x y z
C1 1.794 1.600 -2.170
O2 1.822 1.062 -0.848
C3 0.729 0.387 -0.497
C4 0.548 -0.234 0.768
C5 -0.683 -0.786 0.663
C6 -1.550 -1.553 1.604
O7 -1.940 -0.790 2.734
O8 -1.210 -0.527 -0.551
N9 -0.297 0.223 -1.296
H10 2.738 2.117 -2.296
H11 0.961 2.291 -2.280
H12 1.693 0.801 -2.903
H13 1.224 -0.250 1.602
H14 -2.413 -1.923 1.048
H15 -1.006 -2.407 1.999
H16 -2.409 -0.013 2.422

8.967 eV higher:
atom x y z
C1 1.579 1.527 -2.305
O2 1.829 1.064 -0.671
C3 0.729 0.596 -0.430
C4 0.562 -0.135 0.705
C5 -0.713 -0.681 0.647
C6 -1.501 -1.642 1.599
O7 -2.060 -0.858 2.898
O8 -1.211 -0.264 -0.411
N9 -0.191 0.223 -1.170
H10 2.639 2.086 -2.371
H11 1.082 2.068 -2.271
H12 1.643 0.715 -3.170
H13 1.209 -0.176 1.610
H14 -2.340 -2.062 1.213
H15 -0.908 -2.570 2.120
H16 -2.231 0.015 2.451

CC(=O)CO/C=C/S:

2.350 eV higher:
atom x y z
C1 0.910 2.478 -0.774
C2 0.600 1.764 0.720
O3 0.832 2.370 1.742
C4 -0.037 0.453 0.637
O5 0.003 -0.076 -0.620
C6 -0.437 -1.234 -0.768
C7 -1.026 -2.105 0.222
S8 -1.715 -3.727 -0.293
H9 1.345 3.503 -0.494
H10 0.031 2.390 -1.340
H11 1.762 1.771 -1.224
H12 0.719 -0.204 1.426
H13 -0.922 0.416 1.121
H14 -0.467 -1.622 -1.703
H15 -0.861 -1.751 1.139
H16 -0.826 -4.511 0.215

Relaxed:
atom x y z
C1 0.970 2.467 -0.665
C2 0.655 1.824 0.652
O3 0.820 2.373 1.717
C4 0.086 0.417 0.657
O5 0.046 -0.103 -0.658
C6 -0.474 -1.344 -0.790
C7 -0.963 -2.122 0.183
S8 -1.739 -3.644 -0.252
H9 1.328 3.477 -0.492
H10 0.084 2.475 -1.298
H11 1.722 1.880 -1.191
H12 0.711 -0.205 1.303
H13 -0.918 0.457 1.088
H14 -0.468 -1.664 -1.822
H15 -0.985 -1.820 1.218
H16 -0.872 -4.466 0.353

CN(C)[C@H](CN)CS:

Relaxed:
atom x y z
C1 -1.672 -1.440 -0.127
N2 -0.793 -0.382 -0.601
C3 -1.598 0.683 -1.180
C4 0.077 0.116 0.468
C5 0.929 1.285 -0.036
N6 1.977 1.619 0.926
C7 0.949 -1.003 1.031
S8 2.059 -1.746 -0.199
H9 -2.272 -1.129 0.743
H10 -1.102 -2.326 0.143
H11 -2.354 -1.719 -0.928
H12 -2.196 1.216 -0.424
H13 -2.281 0.252 -1.909
H14 -0.973 1.404 -1.697
H15 -0.533 0.481 1.313
H16 1.316 1.027 -1.026
H17 0.295 2.163 -0.145
H18 2.311 2.557 0.758
H19 2.771 1.006 0.788
H20 0.341 -1.776 1.491
H21 1.584 -0.584 1.808
H22 1.167 -1.701 -1.199

3.778 eV higher:
atom x y z
C1 -1.664 -1.453 -0.088
N2 -0.770 -0.433 -0.698
C3 -1.657 0.719 -1.108
C4 0.257 0.169 0.512
C5 0.993 1.298 -0.078
N6 2.011 1.629 0.897
C7 1.102 -0.931 1.026
S8 2.042 -1.689 -0.139
H9 -2.260 -1.160 0.779
H10 -1.060 -2.408 0.202
H11 -2.264 -1.753 -0.948
H12 -2.247 1.217 -0.456
H13 -2.178 0.228 -1.807
H14 -0.934 1.391 -1.734
H15 -0.532 0.487 1.358
H16 1.241 1.080 -1.138
H17 0.226 2.050 -0.039
H18 2.206 2.617 0.785
H19 2.679 0.959 0.760
H20 0.462 -1.754 1.535
H21 1.483 -0.544 1.705
H22 1.289 -1.733 -1.217

CC(O)(O)C1CCC1:

1.485 eV higher:
atom x y z
C1 1.723 -1.416 0.472
C2 0.765 -0.743 -0.477
O3 0.351 -1.857 -1.349
O4 1.283 0.292 -1.246
C5 -0.517 -0.172 0.238
C6 -0.247 1.139 0.958
C7 -1.605 1.541 0.616
C8 -1.471 0.636 -0.603
H9 2.568 -1.770 -0.154
H10 2.132 -0.606 1.164
H11 1.245 -2.253 1.064
H12 -0.324 -1.439 -1.989
H13 2.062 -0.143 -1.717
H14 -0.904 -0.977 0.801
H15 0.560 1.687 0.680
H16 -0.108 0.944 2.166
H17 -1.755 2.658 0.367
H18 -2.517 1.257 1.270
H19 -1.012 1.085 -1.495
H20 -2.398 0.041 -0.938

Relaxed:
atom x y z
C1 1.754 -1.371 0.468
C2 0.751 -0.769 -0.493
O3 0.343 -1.819 -1.346
O4 1.334 0.268 -1.255
C5 -0.442 -0.173 0.227
C6 -0.253 1.097 1.084
C7 -1.635 1.575 0.587
C8 -1.505 0.592 -0.598
H9 2.589 -1.795 -0.089
H10 2.127 -0.602 1.140
H11 1.290 -2.166 1.048
H12 -0.332 -1.462 -1.931
H13 2.072 -0.119 -1.734
H14 -0.911 -0.967 0.808
H15 0.547 1.712 0.676
H16 -0.110 0.970 2.155
H17 -1.752 2.631 0.356
H18 -2.429 1.270 1.267
H19 -1.046 1.075 -1.459
H20 -2.395 0.049 -0.907

CC(=O)O/N=C/Br:

3.388 eV higher:
atom x y z
C1 0.239 0.841 -1.557
C2 -0.776 1.309 -0.206
O3 -1.135 2.306 -0.093
O4 -0.679 0.313 0.828
N5 0.222 -0.789 0.644
C6 0.115 -1.715 1.463
Br7 0.947 -3.136 1.540
H8 1.319 0.787 -1.125
H9 -0.241 0.018 -1.985
H10 0.132 1.689 -2.141
H11 -0.537 -1.278 2.450

Relaxed:
atom x y z
C1 0.257 0.873 -1.444
C2 -0.547 1.236 -0.235
O3 -1.170 2.242 -0.083
O4 -0.581 0.332 0.810
N5 0.171 -0.836 0.567
C6 0.065 -1.596 1.576
Br7 0.959 -3.231 1.554
H8 1.296 0.706 -1.174
H9 -0.112 -0.051 -1.883
H10 0.171 1.691 -2.149
H11 -0.512 -1.367 2.463